# Calculated electron affinities of radicals (gas phase, 298.15 K, from a machine-learned potential, ±2 kJ/mol)

radical,anion,electron affinity (kJ/mol)
O=C(O)[C]1CCC(F)N1,O=C(O)[C-]1CCC(F)N1,105.4
[O]CC(F)C1(C(=O)O)CCCC1,O=C(O)C1(C(F)C[O-])CCCC1,239.4
O=C(O)C1CCC(F)[N]1,O=C(O)C1CCC(F)[N-]1,270.9
[O]C(=O)C12CCCC1C2,O=C([O-])C12CCCC1C2,325.3
O=C(O)C1(C(=O)[CH]c2nncs2)COc2ncnnc21,O=C(O)C1(C(=O)[CH-]c2nncs2)COc2ncnnc21,342.2
[O]C(=O)C12CCCC1C(F)NC2,O=C([O-])C12CCCC1C(F)NC2,347.0
[O]B(O)C1(C(=O)O)CCCC1C(F)F,O=C(O)C1(B([O-])O)CCCC1C(F)F,353.5
[O]C(=O)C1CC(C(F)(F)F)CCS1,O=C([O-])C1CC(C(F)(F)F)CCS1,362.8
[O]C(=O)C12CCC(CCO)C1CC2,O=C([O-])C12CCC(CCO)C1CC2,369.5
[O]C(=O)C1CCC(F)N1,O=C([O-])C1CCC(F)N1,372.0
[O]C(=O)C1(C(F)CO)CCCC1,O=C([O-])C1(C(F)CO)CCCC1,395.6
[O]C(=O)C1(B(O)O)CCCC1C(F)F,O=C([O-])C1(B(O)O)CCCC1C(F)F,413.2
[O]C(=O)C1CC(S)(Br)CC(Br)(C(F)(F)F)S1,O=C([O-])C1CC(S)(Br)CC(Br)(C(F)(F)F)S1,426.7
[O]C(=O)C1(C(=O)Cc2nncs2)COc2ncnnc21,O=C([O-])C1(C(=O)Cc2nncs2)COc2ncnnc21,476.5